Computed enthalpies of isomers (gas phase, 298.15 K):

C10H16N2OSi (±0.6 kcal/mol):

| isomer | enthalpy above the lowest of these (kcal/mol) |
| --- | --- |
| C[Si](C)(C)c1ccc(C(N)=O)cc1N | 0.0 |
| CC(=O)Nc1ncccc1[Si](C)(C)C | 6.9 |
| CC(=O)Nc1cccnc1[Si](C)(C)C | 12.5 |
| CC(=O)Cc1nccc([Si](C)(C)C)n1 | 21.6 |
| Cc1ccc([C@H](N)C(=O)NC[SiH3])cc1 | 40.2 |
| CN(Cc1ccc(N)cc1)C(=O)C[SiH3] | 40.9 |
| C[Si](C)(C)C/C(=N\O)c1ccncc1 | 52.8 |
| CO/C(Cc1ccc(N)cc1)=N/C[SiH3] | 61.0 |

C13H16N2O2 (±0.7 kcal/mol):

| isomer | enthalpy above the lowest of these (kcal/mol) |
| --- | --- |
| CC(=O)O[C@H](Cc1ccc(C#N)cc1)N(C)C | 0.0 |
| CC(=O)O[C@H](CN(C)C)c1ccc(C#N)cc1 | 5.4 |
| COc1ccc([C@](N)(C#N)CCC(C)=O)cc1 | 12.6 |
| C=C[C@H](OC/C=C/c1ccc(N)cc1)C(N)=O | 17.3 |
| C=C[C@H](NC(C)=O)OC/C=C/c1ccncc1 | 23.9 |
| C=C[C@H](C[C@@H](C=C)[N+](=O)[O-])c1ccc(N)cc1 | 80.3 |
| CN(C)/C(=C/c1ccc([N+](=O)[O-])cc1)C1CC1 | 97.1 |
| CN(/C=C/C1CC1)Cc1ccc([N+](=O)[O-])cc1 | 99.1 |

C17H17N (±0.3 kcal/mol):

| isomer | enthalpy above the lowest of these (kcal/mol) |
| --- | --- |
| C=CCc1cccc(/C=C/c2ccc(N)cc2)c1 | 0.0 |
| C=CCc1cccc(/C=C\c2ccc(N)cc2)c1 | 1.9 |

C5H10ClNO (±0.4 kcal/mol):

| isomer | enthalpy above the lowest of these (kcal/mol) |
| --- | --- |
| NC(=O)CCCCCl | 0.0 |
| CC[C@H](Cl)NC(C)=O | 1.0 |
| CC(=O)CC[C@H](N)Cl | 9.8 |
| CC(=O)C[C@H](N)CCl | 14.0 |
| NC[C@H](Cl)CCC=O | 21.4 |
| CO/C(C)=N/CCCl | 27.4 |
| CC/C(=N\CCl)OC | 28.7 |
| C/N=C(\CCCl)OC | 30.9 |
| CC/N=C(\CCl)OC | 32.1 |
| C/N=C(\CCl)CCO | 32.8 |
| C/N=C(\Cl)CCOC | 37.7 |
| C/N=C(/CCl)COC | 46.4 |

C5H9NO7S (±0.6 kcal/mol):

| isomer | enthalpy above the lowest of these (kcal/mol) |
| --- | --- |
| CC(=O)OCNC(=O)COS(=O)(=O)O | 0.0 |
| COC(=O)CNC(=O)COS(=O)(=O)O | 4.6 |

C12H14N4 (±0.7 kcal/mol):

| isomer | enthalpy above the lowest of these (kcal/mol) |
| --- | --- |
| CC(C)n1ccc(/C=N/c2cnccn2)c1 | 0.0 |
| CC(C)c1ccnc(Cc2cccnn2)n1 | 3.2 |